Calculated positions (nm) and forces (kJ/mol/nm, ±9), distorted molecules. Atoms in the order of the SMILES, hydrogens last

C=C[C@H](S)C[C@H](C=C)OC(F)(F)F

Energy above the relaxed shape: 33.6 kJ/mol

atom x y z Fx Fy Fz
C1 -0.0775 -0.0248 -0.3680 -401 -208 -1704
C2 -0.0127 -0.0833 -0.2713 192 -844 967
C3 0.0325 -0.0162 -0.1476 802 -400 630
S4 0.2164 -0.0199 -0.1366 -29 -752 -32
C5 -0.0338 -0.0730 -0.0220 2382 -1705 -233
C6 -0.0025 0.0011 0.1031 -1301 853 407
C7 -0.0629 -0.0601 0.2239 685 -1235 1760
C8 0.0115 -0.1099 0.3268 -183 943 -1628
O9 -0.0662 0.1323 0.0847 -181 121 -100
C10 -0.0015 0.2394 0.1304 1575 -1656 837
F11 0.1170 0.2553 0.0657 -300 73 369
F12 0.0281 0.2294 0.2636 4 42 -838
F13 -0.0720 0.3443 0.1137 -1014 1429 -358
H14 -0.1062 -0.0794 -0.4575 -63 36 237
H15 -0.0947 0.0789 -0.3696 -255 1117 91
H16 0.0016 -0.1903 -0.2775 234 -163 136
H17 0.0136 0.0889 -0.1490 -290 742 -302
H18 0.2293 -0.1560 -0.1452 -95 701 44
H19 0.0040 -0.1788 -0.0059 -565 978 -264
H20 -0.1364 -0.0750 -0.0385 -1901 -139 -143
H21 0.1018 0.0148 0.1149 1052 117 111
H22 -0.1705 -0.0731 0.2304 23 185 -335
H23 0.1201 -0.0962 0.3228 -380 -214 227
H24 -0.0339 -0.1599 0.4104 10 -17 122

C/C(S)=C\Cl

Energy above the relaxed shape: 619.6 kJ/mol

atom x y z Fx Fy Fz
C1 -0.0127 -0.1115 0.0564 -2133 -1703 -16246
C2 -0.0215 0.0084 -0.0120 -560 793 -4060
S3 -0.1105 0.0177 -0.1750 273 -20303 2976
C4 0.0555 0.1065 0.0172 2075 5265 1726
Cl5 0.1410 0.1108 0.1849 -737 43 -1974
H6 0.0267 -0.2020 0.0070 21 649 -943
H7 -0.0946 -0.1402 0.0798 -10075 -3412 2806
H8 0.0323 -0.1128 0.1251 10840 823 16229
H9 -0.1098 0.1193 -0.1839 225 19898 -1535
H10 0.0602 0.2106 -0.0339 72 -2051 1021